## Computed electron affinities of radicals (isolated molecules, 298.15 K, ±1.9 kJ/mol)

radical: anion, electron affinity (kJ/mol)
FC1=C[N]C(F)=C1: Fc1c[n-]c(F)c1, 233.4
[NH]c1csc([N+](=O)[O-])n1: [NH-]c1csc([N+](=O)[O-])n1, 230.3